## Calculated geometry (gas phase, Å, at the energy minimum)

20
C5H7F3N2O3
H -2.33 -0.72 -0.95
H 1.30 -0.60 -1.70
H -1.36 -0.53 1.24
C 1.16 -0.79 0.44
O -0.50 -1.48 -1.19
C -1.29 -0.41 -0.87
H 1.34 -2.28 -1.11
O -1.90 1.68 -1.74
H 2.22 -0.59 0.55
C 0.76 1.19 1.75
H 0.85 -1.53 1.18
C -1.02 0.20 0.49
F 0.48 0.54 2.91
C 0.90 -1.30 -0.96
F 0.09 2.33 1.79
H -1.58 1.12 0.60
F 2.06 1.45 1.77
N -1.18 0.71 -1.93
O -0.42 0.56 -2.86
N 0.41 0.46 0.60

Structure: O=[N+]([O-])[C@@H]1CN(C(F)(F)F)CCO1

26
C11H12O3
O -0.26 1.43 -2.13
C 0.02 0.86 -0.93
C -0.90 1.22 0.16
H 0.73 -2.61 -1.72
C -2.70 2.01 2.14
H 1.89 -3.34 -2.85
C 1.08 0.02 -0.90
C -2.28 1.13 -0.06
C -0.43 1.70 1.38
C -3.17 1.52 0.93
H -2.64 0.74 -1.00
H -0.95 2.09 -1.99
H -3.39 2.32 2.91
C 1.48 -0.83 0.22
H 1.72 -4.00 -1.21
H -0.96 2.48 3.30
C -1.33 2.10 2.36
H 1.64 -0.10 -1.82
C 2.60 -1.83 -0.06
C 1.71 -3.09 -1.81
O 1.02 -0.78 1.35
H 2.44 -2.69 0.59
H 0.63 1.76 1.56
O 2.74 -2.21 -1.40
H -4.24 1.44 0.75
H 3.54 -1.35 0.23

Structure: COCC(=O)/C=C(/O)c1ccccc1

24
C9H9BrF3NO
C -1.79 -1.87 1.68
H 0.78 0.99 1.78
C 0.65 1.05 0.71
N -0.51 3.50 -1.80
C -0.05 2.31 -1.23
C 1.00 -0.04 -0.09
H -0.96 3.38 -2.69
H 0.17 1.29 -3.11
C 0.34 -2.27 0.79
H -1.06 4.07 -1.18
F -2.37 -1.28 2.70
H 2.19 -1.83 -0.15
F -2.26 -1.33 0.55
C 0.14 2.22 0.15
H -0.11 3.05 0.78
H 2.01 -1.14 1.46
O -0.46 -1.70 1.80
Br 1.02 -4.01 1.37
H 1.07 -0.76 -2.11
C 0.30 1.23 -2.03
F -2.15 -3.16 1.66
H -0.25 -2.47 -0.10
C 1.49 -1.32 0.52
C 0.81 0.07 -1.47

Structure: Nc1ccc(C[C@@H](Br)OC(F)(F)F)cc1

21
C9H8F2OS
H 3.31 -2.09 0.25
C -0.04 -0.02 1.40
H 0.83 0.96 -2.22
C -0.59 1.15 -0.65
H 2.91 -0.15 -2.09
H -2.17 2.16 -0.90
C 2.68 -0.62 -1.14
H -0.30 -0.27 2.42
H -4.50 0.33 1.42
F -3.64 -0.11 -0.32
H 4.37 -1.87 -1.24
C 1.13 -0.48 0.84
O -1.37 1.94 -1.41
S -2.39 1.43 1.40
C 3.49 -1.57 -0.68
C 1.46 -0.14 -0.49
C -3.52 0.08 1.01
F -3.11 -1.09 1.54
H 1.79 -1.10 1.42
C -0.92 0.80 0.67
C 0.60 0.68 -1.21

Structure: C=Cc1ccc(SC(F)F)c(O)c1